**Calculated proton affinities of COC1CC(Cc2ccccc2)CCC1=O (isolated molecules, 298.15 K, machine-learned potential, ±3 kJ/mol)**

{"ion_formed": "COC1CC(Cc2ccccc2)CCC1=[OH+]", "atom": "O", "proton_affinity_kj_per_mol": 880.0}
{"ion_formed": "C[OH+]C1CC(Cc2ccccc2)CCC1=O", "atom": "O", "proton_affinity_kj_per_mol": 864.5}